Electron affinities of radicals (computed, gas phase, 298.15 K, ±0.02 eV)

radical	anion	electron affinity (eV)
CCC[N]c1cccc(C)c1	CCC[N-]c1cccc(C)c1	1.653
CCC[N]c1cccc(C2CC2)c1	CCC[N-]c1cccc(C2CC2)c1	1.693
CCC[N]c1cccc(C(=O)OC)c1	CCC[N-]c1cccc(C(=O)OC)c1	1.933
CCC[N]c1cccc(C(=O)O)c1	CCC[N-]c1cccc(C(=O)O)c1	1.999
CCC[N]c1cccc(Br)c1	CCC[N-]c1cccc(Br)c1	2.039
CCC[N]c1cccc(C=O)c1	CCC[N-]c1cccc(C=O)c1	2.104
CCC[N]c1cccc(C#N)c1	CCC[N-]c1cccc(C#N)c1	2.282
CC(C)c1cccc([N]C[N+](=O)[O-])c1	CC(C)c1cccc([N-]C[N+](=O)[O-])c1	2.475
CCCNc1cccc(C([O])=O)c1	CCCNc1cccc(C(=O)[O-])c1	3.507